Bond lengths and angles of C1CC[C@H]2CO[C@H]3CNCC[C@]23CC1 (calculated, gas phase, atoms numbered as in the SMILES, hydrogens last)

bond: length (Å)
C1-C2: 1.528
C2-C3: 1.529
C3-C4: 1.529
C4-C5: 1.555
C5-O6: 1.432
O6-C7: 1.410
C7-C8: 1.510
C8-N9: 1.467
N9-C10: 1.465
C10-C11: 1.537
C11-C12: 1.529
C12-C13: 1.541
C13-C14: 1.531
C14-C1: 1.527
C12-C4: 1.542
C12-C7: 1.534
C1-H15: 1.094
C1-H16: 1.092
C2-H17: 1.093
C2-H18: 1.092
C3-H19: 1.094
C3-H20: 1.092
C4-H21: 1.094
C5-H22: 1.090
C5-H23: 1.093
C7-H24: 1.104
C8-H25: 1.089
C8-H26: 1.090
N9-H27: 1.012
C10-H28: 1.092
C10-H29: 1.090
C11-H30: 1.094
C11-H31: 1.090
C13-H32: 1.093
C13-H33: 1.089
C14-H34: 1.092
C14-H35: 1.092

angle: value (degrees)
C2-C1-C14: 116.5
C1-C2-C3: 112.2
C2-C3-C4: 116.0
C3-C4-C5: 111.6
C3-C4-C12: 118.9
C5-C4-C12: 102.2
C4-C5-O6: 107.8
C5-O6-C7: 104.3
O6-C7-C8: 115.7
O6-C7-C12: 104.9
C8-C7-C12: 114.2
C7-C8-N9: 109.4
C8-N9-C10: 114.1
N9-C10-C11: 115.2